## Conformers (calculated, isolated molecules, atoms numbered as in the SMILES, hydrogens last, from a machine-learned potential, ±0.4 kJ/mol)

### C[C@@H]1CCc2nc(N)ncc2[C@H]1[C@@H](CC(F)F)c1cncs1

conformer: shape | relative energy (kJ/mol)
- 1: N6-C7-N8-H31 18°; C11-C12-C13-C14 173°; C12-C13-C14-C15 179°; C13-C14-C15-F16 177°; C12-C13-C18-C19 -67° | 0.0
- 2: N6-C7-N8-H31 18°; C11-C12-C13-C14 -70°; C12-C13-C14-C15 -59°; C13-C14-C15-F16 -54°; C12-C13-C18-C19 111° | 2.6
- 3: N6-C7-N8-H31 18°; C11-C12-C13-C14 68°; C12-C13-C14-C15 -167°; C13-C14-C15-F16 -180°; C12-C13-C18-C19 95° | 5.3
- 4: N6-C7-N8-H31 163°; C11-C12-C13-C14 170°; C12-C13-C14-C15 -175°; C13-C14-C15-F16 49°; C12-C13-C18-C19 112° | 8.2
- 5: N6-C7-N8-H31 165°; C11-C12-C13-C14 -67°; C12-C13-C14-C15 -61°; C13-C14-C15-F16 -55°; C12-C13-C18-C19 -65° | 9.3

### C[C@@H]1CCc2nc(N)ncc2[C@H]1[C@H](CC(F)F)c1cncs1

- 1: N6-C7-N8-H31 -163°; C11-C12-C13-C14 -171°; C12-C13-C14-C15 169°; C13-C14-C15-F16 -63°; C12-C13-C18-C19 -89° | 0.0
- 2: N6-C7-N8-H31 -163°; C11-C12-C13-C14 32°; C12-C13-C14-C15 167°; C13-C14-C15-F16 180°; C12-C13-C18-C19 93° | 6.6
- 3: N6-C7-N8-H31 -17°; C11-C12-C13-C14 -58°; C12-C13-C14-C15 172°; C13-C14-C15-F16 74°; C12-C13-C18-C19 63° | 6.7
- 4: N6-C7-N8-H31 -163°; C11-C12-C13-C14 -170°; C12-C13-C14-C15 163°; C13-C14-C15-F16 -166°; C12-C13-C18-C19 93° | 7.8
- 5: N6-C7-N8-H31 165°; C11-C12-C13-C14 -51°; C12-C13-C14-C15 -75°; C13-C14-C15-F16 -75°; C12-C13-C18-C19 -128° | 11.8

### C[C@@H]1CCc2nnccc2O[C@@H]1Br

- 1: differs in other angles | 0.0
- 2: differs in other angles | 10.6

### C[C@@H]1CN(C#CN2CSC[C@@H]2S(N)(=O)=O)[C@@H](C#N)c2ncnnc21

- 1: C10-C11-S12-N13 -176°; C11-S12-N13-H36 68° | 0.0
- 2: C10-C11-S12-N13 -175°; C11-S12-N13-H36 117° | 5.0
- 3: C10-C11-S12-N13 -57°; C11-S12-N13-H36 119°; hydrogen bond N13-H···N18 2.22 Å | 19.9
- 4: C10-C11-S12-N13 -165°; C11-S12-N13-H36 -67° | 29.2